Computed electron affinities of radicals (gas phase, 298.15 K, ±2 kJ/mol):

radical: anion, electron affinity (kJ/mol)
- COc1cc(C([O])=O)nc(CN)n1: COc1cc(C(=O)[O-])nc(CN)n1, 371